## Reaction enthalpies from bond strengths (computed, gas phase, 298.15 K, bond dissociation enthalpies in kcal/mol, ±0.5 kcal/mol)

CC=C=CCCO + O → OCC=C=CCCO + [H][H]; broken C-H in CC=C=CCCO 88.7, O-H in O 118.6; formed C-O in OCC=C=CCCO 82.4, H-H in [H][H] 104.1; ΔH 207.3 - 186.5 = 20.8 kcal/mol